## Conformers, computed (isolated molecules, atoms numbered as in the SMILES, hydrogens last, from a machine-learned potential, ±0.4 kJ/mol)

### CS(=O)(=O)[C@@H]1CNc2c(ncn2CCCc2ncccn2)C1

| conformer | shape | energy above the lowest (kJ/mol) |
| --- | --- | --- |
| 1 | C1-S2-C5-C6 -178°; C11-N12-C13-C14 77°; N12-C13-C14-C15 68°; C13-C14-C15-C16 73°; C14-C15-C16-N17 81°; hydrogen bond N7-H···N21 2.04 Å | 0.00 |
| 2 | C1-S2-C5-C6 -71°; C11-N12-C13-C14 75°; N12-C13-C14-C15 65°; C13-C14-C15-C16 -70°; C14-C15-C16-N17 139° | 2.41 |
| 3 | C1-S2-C5-C6 -71°; C11-N12-C13-C14 114°; N12-C13-C14-C15 -52°; C13-C14-C15-C16 75°; C14-C15-C16-N17 56° | 4.06 |
| 4 | C1-S2-C5-C6 -71°; C11-N12-C13-C14 75°; N12-C13-C14-C15 67°; C13-C14-C15-C16 74°; C14-C15-C16-N17 82°; hydrogen bond N7-H···N21 2.06 Å | 5.26 |
| 5 | C1-S2-C5-C6 -71°; C11-N12-C13-C14 96°; N12-C13-C14-C15 164°; C13-C14-C15-C16 -70°; C14-C15-C16-N17 168°; hydrogen bond N7-H···N21 2.20 Å | 11.80 |

### CS(=O)(=O)[C@@H]1CNc2c[nH]nc2C1

| conformer | shape | energy above the lowest (kJ/mol) |
| --- | --- | --- |
| 1 | C1-S2-C5-C6 75° | 0.00 |
| 2 | C1-S2-C5-C6 -178° | 4.25 |
| 3 | C1-S2-C5-C6 -71° | 6.79 |
| 4 | C1-S2-C5-C6 64° | 7.87 |
| 5 | C1-S2-C5-C6 -33° | 17.82 |

### CS(=O)(=O)[C@@H]1CNc2ccc3ccccc3c2NC1

| conformer | shape | energy above the lowest (kJ/mol) |
| --- | --- | --- |
| 1 | C1-S2-C5-C6 64° | 0.00 |
| 2 | C1-S2-C5-C6 61° | 0.43 |
| 3 | C1-S2-C5-C6 64° | 6.21 |
| 4 | C1-S2-C5-C6 -71° | 7.11 |
| 5 | C1-S2-C5-C6 -166° | 7.13 |

### CS(=O)(=O)[C@@H]1CO[C@@H](N)[C@@H]1C=O

| conformer | shape | energy above the lowest (kJ/mol) |
| --- | --- | --- |
| 1 | C1-S2-C5-C6 59°; O7-C8-N9-H20 58°; C8-C10-C11-O12 -11° | 0.00 |
| 2 | C1-S2-C5-C6 -150°; O7-C8-N9-H20 -67°; C8-C10-C11-O12 -169° | 1.12 |
| 3 | C1-S2-C5-C6 177°; O7-C8-N9-H20 61°; C8-C10-C11-O12 138° | 5.41 |
| 4 | C1-S2-C5-C6 -63°; O7-C8-N9-H20 -69°; C8-C10-C11-O12 1° | 10.72 |
| 5 | C1-S2-C5-C6 -67°; O7-C8-N9-H20 -61°; C8-C10-C11-O12 12° | 15.49 |

### CS(=O)(=O)[C@@H]1CO[C@@H](N)[C@H]1C=O

| conformer | shape | energy above the lowest (kJ/mol) |
| --- | --- | --- |
| 1 | C1-S2-C5-C6 -170°; O7-C8-N9-H20 48°; C8-C10-C11-O12 126° | 0.00 |
| 2 | C1-S2-C5-C6 -65°; O7-C8-N9-H20 45°; C8-C10-C11-O12 112° | 2.49 |
| 3 | C1-S2-C5-C6 -66°; O7-C8-N9-H20 -71°; C8-C10-C11-O12 101° | 2.73 |
| 4 | C1-S2-C5-C6 53°; O7-C8-N9-H20 175°; C8-C10-C11-O12 -16°; hydrogen bond N9-H···O12 2.17 Å | 7.49 |

### CS(=O)(=O)[C@@H]1COC[C@@H]1CC(=O)c1ccccn1

| conformer | shape | energy above the lowest (kJ/mol) |
| --- | --- | --- |
| 1 | C1-S2-C5-C6 59°; C8-C9-C10-C11 178°; C9-C10-C11-O12 -16°; C10-C11-C13-C14 -172° | 0.00 |
| 2 | C1-S2-C5-C6 -168°; C8-C9-C10-C11 164°; C9-C10-C11-O12 -17°; C10-C11-C13-C14 -173° | 0.55 |
| 3 | C1-S2-C5-C6 59°; C8-C9-C10-C11 65°; C9-C10-C11-O12 2°; C10-C11-C13-C14 -178° | 6.31 |
| 4 | C1-S2-C5-C6 175°; C8-C9-C10-C11 77°; C9-C10-C11-O12 -96°; C10-C11-C13-C14 177° | 7.37 |
| 5 | C1-S2-C5-C6 -71°; C8-C9-C10-C11 73°; C9-C10-C11-O12 4°; C10-C11-C13-C14 -175° | 8.51 |